## Computed bond dissociation enthalpies (isolated molecules, 298.15 K, from a machine-learned potential, ±0.02 eV)

### C#CCC(CN)c1ccc(F)cc1

bond	radicals formed	bond dissociation enthalpy (eV)
C-C	C#C[CH2] + NC[CH]c1ccc(F)cc1	2.931
C-C	C#CC[CH]c1ccc(F)cc1 + [CH2]N	3.106
C-N	C#CCC([CH2])c1ccc(F)cc1 + amino radical, [NH2]	3.754
C-H	C#C[CH]C(CN)c1ccc(F)cc1 + hydrogen atom, [H]	3.874
C-H	C#CC[C](CN)c1ccc(F)cc1 + hydrogen atom, [H]	3.893
C-H	C#CCC([CH]N)c1ccc(F)cc1 + hydrogen atom, [H]	3.967
N-H	C#CCC(C[NH])c1ccc(F)cc1 + hydrogen atom, [H]	4.343
C-C	C#CC[CH]CN + Fc1cc[c]cc1	4.503
C-H	C#CCC(CN)c1[c]cc(F)cc1 + hydrogen atom, [H]	4.862
C-H	C#CCC(CN)c1c[c]c(F)cc1 + hydrogen atom, [H]	4.992
C-C	[C]#C + [CH2]C(CN)c1ccc(F)cc1	5.420
C-F	C#CCC(CN)c1cc[c]cc1 + fluorine atom, [F]	5.488
C-H	[C]#CCC(CN)c1ccc(F)cc1 + hydrogen atom, [H]	5.782

### OCOc1ccccc1

bond	radicals formed	bond dissociation enthalpy (eV)
C-O	[CH2]O + phenoxy radical, [O]c1ccccc1	3.021
C-H	O[CH]Oc1ccccc1 + hydrogen atom, [H]	4.189
C-O	hydroxyl radical, [OH] + [CH2]Oc1ccccc1	4.252
C-O	[O]CO + phenyl radical, [c]1ccccc1	4.327
O-H	[O]COc1ccccc1 + hydrogen atom, [H]	4.586
C-H	OCOc1c[c]ccc1 + hydrogen atom, [H]	4.876
C-H	OCOc1[c]cccc1 + hydrogen atom, [H]	4.886
C-H	OCOc1cc[c]cc1 + hydrogen atom, [H]	4.924

### C=CCC=NCF

bond	radicals formed	bond dissociation enthalpy (eV)
C-H	C=C[CH]C=NCF + hydrogen atom, [H]	3.354
C-C	allyl radical, [CH2]C=C + [CH]=NCF	3.387
C-N	C=CCC=[N] + [CH2]F	3.508
C-H	C=CCC=N[CH]F + hydrogen atom, [H]	3.717
C-C	vinyl radical, [CH]=C + [CH2]C=NCF	3.865
C-H	C=CC[C]=NCF + hydrogen atom, [H]	4.356
C-F	[CH2]N=CCC=C + fluorine atom, [F]	4.546
C-H	C=[C]CC=NCF + hydrogen atom, [H]	4.707
C-H	[CH]=CCC=NCF + hydrogen atom, [H]	4.827

### C[Si](C)(C)COC(=O)C=Cc1ccncc1

bond	radicals formed	bond dissociation enthalpy (eV)
C-O	[CH2][Si](C)(C)C + [O]C(=O)C=Cc1ccncc1	3.668
C-Si	C[Si](C)C + [CH2]OC(=O)C=Cc1ccncc1	3.764
C-O	C[Si](C)(C)C[O] + O=[C]C=Cc1ccncc1	3.945
C-Si	methyl radical, [CH3] + C[Si](C)COC(=O)C=Cc1ccncc1	4.025
C-H	C[Si](C)(C)[CH]OC(=O)C=Cc1ccncc1 + hydrogen atom, [H]	4.045
C-H	[CH2][Si](C)(C)COC(=O)C=Cc1ccncc1 + hydrogen atom, [H]	4.403
C-H	C[Si](C)(C)COC(=O)C=[C]c1ccncc1 + hydrogen atom, [H]	4.523
C-C	C[Si](C)(C)CO[C]=O + [CH]=Cc1ccncc1	4.573
C-H	C[Si](C)(C)COC(=O)C=Cc1c[c]ncc1 + hydrogen atom, [H]	4.661
C-H	C[Si](C)(C)COC(=O)[C]=Cc1ccncc1 + hydrogen atom, [H]	4.867
C-H	C[Si](C)(C)COC(=O)C=Cc1[c]cncc1 + hydrogen atom, [H]	4.891
C-C	[CH]=CC(=O)OC[Si](C)(C)C + [c]1ccncc1	5.102

### O=S(=O)(OCc1ccc(Cl)cc1)c1ccccc1

bond	radicals formed	bond dissociation enthalpy (eV)
C-O	[O]S(=O)(=O)c1ccccc1 + [CH2]c1ccc(Cl)cc1	3.364
O-S	O=[S](=O)c1ccccc1 + [O]Cc1ccc(Cl)cc1	3.571
C-S	O=[S](=O)OCc1ccc(Cl)cc1 + phenyl radical, [c]1ccccc1	3.916
C-H	O=S(=O)(O[CH]c1ccc(Cl)cc1)c1ccccc1 + hydrogen atom, [H]	3.929
C-Cl	O=S(=O)(OCc1cc[c]cc1)c1ccccc1 + chlorine atom, [Cl]	4.225
C-C	[CH2]OS(=O)(=O)c1ccccc1 + Clc1cc[c]cc1	4.586
C-H	O=S(=O)(OCc1ccc(Cl)cc1)c1cc[c]cc1 + hydrogen atom, [H]	4.907
C-H	O=S(=O)(OCc1ccc(Cl)cc1)c1c[c]ccc1 + hydrogen atom, [H]	4.911
C-H	O=S(=O)(OCc1[c]cc(Cl)cc1)c1ccccc1 + hydrogen atom, [H]	4.925
C-H	O=S(=O)(OCc1ccc(Cl)cc1)c1[c]cccc1 + hydrogen atom, [H]	4.974
C-H	O=S(=O)(OCc1c[c]c(Cl)cc1)c1ccccc1 + hydrogen atom, [H]	4.975

### COCCC(=O)OP(=O)(O)O

bond	radicals formed	bond dissociation enthalpy (eV)
C-C	[CH2]OC + [CH2]C(=O)OP(=O)(O)O	3.612
C-O	methyl radical, [CH3] + [O]CCC(=O)OP(=O)(O)O	3.692
C-O	methoxy radical, C[O] + [CH2]CC(=O)OP(=O)(O)O	3.735
C-H	COC[CH]C(=O)OP(=O)(O)O + hydrogen atom, [H]	4.129
C-H	CO[CH]CC(=O)OP(=O)(O)O + hydrogen atom, [H]	4.147
C-H	[CH2]OCCC(=O)OP(=O)(O)O + hydrogen atom, [H]	4.207
C-C	[CH2]COC + O=[C]OP(=O)(O)O	4.218
C-O	COCC[C]=O + [O]P(=O)(O)O	4.436
O-P	COCCC([O])=O + O=[P](O)O	4.809
O-H	COCCC(=O)OP([O])(=O)O + hydrogen atom, [H]	5.021
O-P	COCCC(=O)O[P](=O)O + hydroxyl radical, [OH]	5.354